## Geometry, calculated (isolated molecules, Å, at the energy minimum)

19
C7H9NO2
H -2.974 0.676 -0.218
H -2.364 -1.512 -1.663
H -1.963 0.918 1.193
C 1.189 0.282 0.843
H 3.127 -0.312 0.143
C -1.441 -1.265 -1.171
N -1.565 2.202 -0.376
H -0.670 2.442 0.031
H -1.443 2.181 -1.380
C -1.081 -0.254 -0.347
C -1.952 0.880 0.105
H 3.103 0.427 1.760
O 0.808 1.322 1.350
C 0.307 -0.508 -0.028
H 2.539 -1.243 1.517
C 2.582 -0.244 1.085
O -0.400 -2.126 -1.395
C 0.644 -1.649 -0.692
H 1.555 -2.216 -0.757
SMILES: CC(=O)c1cocc1CN

48
C20H24ClN3
H -2.151 -5.160 1.499
H 1.127 0.730 -1.007
H -0.342 -1.054 0.092
H 4.610 1.012 1.635
H 3.376 2.406 3.079
H 3.249 0.552 -1.554
H -0.611 2.579 -0.351
H 3.941 2.892 0.246
H 2.312 4.296 -0.774
C 2.736 1.882 2.377
C -3.715 -0.786 -0.370
H 0.819 2.900 2.017
C -2.048 -5.091 0.416
N -4.864 -2.907 -0.477
H -0.754 -3.862 -0.859
C -1.309 -0.594 -0.047
H -0.629 -3.463 0.849
C 3.572 1.108 1.324
C -2.469 -2.813 -0.114
N -0.430 1.674 0.050
C 3.373 1.966 0.087
C 3.589 1.570 -1.364
C -4.869 -1.590 -0.517
C -1.462 0.772 -0.103
C -2.461 -1.405 -0.170
C 0.944 1.223 -0.044
H -3.471 -5.386 -1.225
Cl 1.785 0.756 3.405
C 2.704 2.608 -2.119
C -2.781 1.294 -0.299
H 2.254 3.880 1.690
H 4.632 1.626 -1.667
H -2.904 2.373 -0.342
H 1.099 0.479 0.738
N -3.858 0.573 -0.433
C 1.850 3.344 -1.042
C -3.658 -3.486 -0.270
C 1.905 2.400 0.159
H 2.063 2.112 -2.846
H -4.223 -5.477 0.361
C -1.326 -3.771 0.069
H 0.848 3.567 -1.410
H -1.501 -5.969 0.078
C -3.448 -4.973 -0.213
H 3.314 3.319 -2.673
C 1.825 2.880 1.607
H -5.817 -1.090 -0.673
H 3.173 0.104 1.188
SMILES: Cl[C@H]1C[C@H]2CCC[C@]2(CNc2cnc3cnc4c(c3c2)CCC4)C1

48
C20H24ClN3
H -0.356 -0.624 3.379
H 1.538 0.542 2.492
H 3.746 -3.033 3.217
H 1.850 -3.147 1.248
C -0.544 0.437 -1.392
H 5.210 -0.921 2.471
H 0.464 0.509 1.098
C -1.522 1.357 -1.830
H 0.776 -1.666 -0.509
H -3.305 -0.928 -1.326
C 0.204 -1.093 2.576
H 4.131 -0.651 0.308
Cl -1.052 -1.888 1.547
C 2.179 -2.307 1.862
H -0.853 -0.469 -0.890
H 4.216 -2.965 1.521
H -3.604 0.123 0.047
H 0.757 -3.051 3.376
H -1.741 4.398 -3.355
N 1.846 -0.062 -1.265
C -5.118 0.306 -1.534
C 0.784 0.740 -1.603
H -5.853 2.045 -2.682
H 1.752 -1.690 3.893
C 1.087 1.981 -2.254
N -3.384 3.321 -2.727
C 4.126 -1.012 2.419
C -3.764 2.165 -2.134
C 1.048 -0.118 1.769
C 3.527 -0.362 1.174
H -5.866 -0.019 -0.815
N 0.207 2.851 -2.661
C -2.085 3.488 -2.879
H 3.715 -0.550 3.320
H -5.276 -0.256 -2.455
H 2.474 -1.978 -0.805
C 2.114 -0.971 1.049
H 3.509 0.727 1.216
H 2.133 2.227 -2.424
H -5.549 2.384 -0.985
C -2.913 1.183 -1.685
H 2.751 0.367 -1.347
C 3.641 -2.456 2.298
C -1.110 2.554 -2.457
C -3.675 0.057 -1.043
C 1.770 -1.234 -0.420
C 1.216 -2.123 3.043
C -5.197 1.811 -1.846
SMILES: Cl[C@H]1C[C@@H]2CCC[C@]2(CNc2cnc3cnc4c(c3c2)CCC4)C1

48
C20H24ClN3
C 2.814 0.229 -0.428
H 4.905 -0.843 2.955
H -4.556 -1.767 -2.147
C 5.057 -0.428 0.126
H -2.819 -1.955 -2.135
H 0.943 -0.383 0.472
H 6.136 -2.222 0.547
H -1.276 -0.811 -0.575
H 2.670 -1.071 2.204
H 4.946 -2.574 2.641
C -3.291 1.579 1.743
N -0.706 1.155 -1.063
Cl -4.566 2.519 2.585
C -1.485 0.223 -0.274
C 3.707 -0.508 0.375
H -4.453 0.577 -1.969
H -2.831 0.376 -2.611
C 1.406 0.228 -0.289
H 5.229 1.637 -2.379
C 3.422 -1.450 1.511
H -2.582 -0.419 2.264
C -3.486 0.109 -1.781
C 3.399 1.022 -1.440
C 0.664 1.021 -1.135
H -2.763 -2.242 0.197
C -3.835 -0.381 0.487
C 4.807 -1.600 2.176
H -4.866 -0.057 0.297
H 0.778 2.414 -2.793
C -3.645 -1.437 -1.651
H -1.142 1.462 -1.917
H -4.506 -2.431 0.127
C -3.501 0.048 1.905
C 4.805 1.020 -1.595
C -2.981 0.530 -0.401
C 1.361 1.788 -2.123
H -1.166 0.320 0.766
C -3.686 -1.762 -0.127
C -3.294 1.889 0.223
N 5.631 0.317 -0.847
H -2.586 2.679 -0.022
H 6.737 -0.826 1.430
H -4.291 2.210 -0.076
H -2.365 1.902 2.210
H -4.286 -0.169 2.625
N 2.654 1.797 -2.284
C 5.832 -1.309 1.066
H 3.057 -2.408 1.129
SMILES: Cl[C@H]1C[C@@H]2CCC[C@@]2(CNc2cnc3cnc4c(c3c2)CCC4)C1